Effects of one substituent (calculated, isolated molecules, 298.15 K, machine-learned potential, ±0.6 kcal/mol)

Bond dissociation enthalpy

{"substituent": "carbamoyl", "molecule": "NC(=O)c1cccc(N)c1", "product": "NC(=O)c1[c]c(N)ccc1 + [H]", "bond_dissociation_enthalpy_kcal_per_mol": 112.2}
{"substituent": "isopropyl", "molecule": "CC(C)c1cccc(N)c1", "product": "CC(C)c1[c]c(N)ccc1 + [H]", "bond_dissociation_enthalpy_kcal_per_mol": 112.5}
{"substituent": "cyclopropyl", "molecule": "Nc1cccc(C2CC2)c1", "product": "Nc1[c]c(C2CC2)ccc1 + [H]", "bond_dissociation_enthalpy_kcal_per_mol": 112.7}
{"substituent": "vinyl", "molecule": "C=Cc1cccc(N)c1", "product": "C=Cc1[c]c(N)ccc1 + [H]", "bond_dissociation_enthalpy_kcal_per_mol": 112.8}
{"substituent": "acetyl", "molecule": "CC(=O)c1cccc(N)c1", "product": "CC(=O)c1[c]c(N)ccc1 + [H]", "bond_dissociation_enthalpy_kcal_per_mol": 112.9}
{"substituent": "methyl", "molecule": "Cc1cccc(N)c1", "product": "Cc1[c]c(N)ccc1 + [H]", "bond_dissociation_enthalpy_kcal_per_mol": 113.1}
{"substituent": "phenyl", "molecule": "Nc1cccc(-c2ccccc2)c1", "product": "Nc1[c]c(-c2ccccc2)ccc1 + [H]", "bond_dissociation_enthalpy_kcal_per_mol": 113.1}
{"substituent": "H", "molecule": "aniline, Nc1ccccc1", "product": "Nc1[c]cccc1 + [H]", "bond_dissociation_enthalpy_kcal_per_mol": 113.2}
{"substituent": "benzyl", "molecule": "Nc1cccc(Cc2ccccc2)c1", "product": "Nc1[c]c(Cc2ccccc2)ccc1 + [H]", "bond_dissociation_enthalpy_kcal_per_mol": 113.4}
{"substituent": "mercapto", "molecule": "Nc1cccc(S)c1", "product": "Nc1[c]c(S)ccc1 + [H]", "bond_dissociation_enthalpy_kcal_per_mol": 113.5}
{"substituent": "methoxy", "molecule": "COc1cccc(N)c1", "product": "COc1[c]c(N)ccc1 + [H]", "bond_dissociation_enthalpy_kcal_per_mol": 113.6}
{"substituent": "acetoxy", "molecule": "CC(=O)Oc1cccc(N)c1", "product": "CC(=O)Oc1[c]c(N)ccc1 + [H]", "bond_dissociation_enthalpy_kcal_per_mol": 113.9}
{"substituent": "hydroxymethyl", "molecule": "Nc1cccc(CO)c1", "product": "Nc1[c]c(CO)ccc1 + [H]", "bond_dissociation_enthalpy_kcal_per_mol": 113.9}
{"substituent": "methoxycarbonyl", "molecule": "COC(=O)c1cccc(N)c1", "product": "COC(=O)c1[c]c(N)ccc1 + [H]", "bond_dissociation_enthalpy_kcal_per_mol": 114.4}
{"substituent": "formyl", "molecule": "Nc1cccc(C=O)c1", "product": "Nc1[c]c(C=O)ccc1 + [H]", "bond_dissociation_enthalpy_kcal_per_mol": 114.5}
{"substituent": "chloro", "molecule": "Nc1cccc(Cl)c1", "product": "Nc1[c]c(Cl)ccc1 + [H]", "bond_dissociation_enthalpy_kcal_per_mol": 115.0}
{"substituent": "methylsulfonyl", "molecule": "CS(=O)(=O)c1cccc(N)c1", "product": "CS(=O)(=O)c1[c]c(N)ccc1 + [H]", "bond_dissociation_enthalpy_kcal_per_mol": 115.1}
{"substituent": "cyano", "molecule": "N#Cc1cccc(N)c1", "product": "N#Cc1[c]c(N)ccc1 + [H]", "bond_dissociation_enthalpy_kcal_per_mol": 115.1}
{"substituent": "fluoro", "molecule": "Nc1cccc(F)c1", "product": "Nc1[c]c(F)ccc1 + [H]", "bond_dissociation_enthalpy_kcal_per_mol": 115.9}
{"substituent": "nitro", "molecule": "Nc1cccc([N+](=O)[O-])c1", "product": "Nc1[c]c([N+](=O)[O-])ccc1 + [H]", "bond_dissociation_enthalpy_kcal_per_mol": 116.1}

Proton affinity

{"substituent": "bromo", "molecule": "Nc1ccc(CSCBr)cc1", "product": "Nc1ccc(C[SH+]CBr)cc1", "proton_affinity_kcal_per_mol": 201.2}
{"substituent": "formyl", "molecule": "Nc1ccc(CSCC=O)cc1", "product": "Nc1ccc(C[SH+]CC=O)cc1", "proton_affinity_kcal_per_mol": 205.8}
{"substituent": "H", "molecule": "CSCc1ccc(N)cc1", "product": "C[SH+]Cc1ccc(N)cc1", "proton_affinity_kcal_per_mol": 209.3}
{"substituent": "phenyl", "molecule": "Nc1ccc(CSCc2ccccc2)cc1", "product": "Nc1ccc(C[SH+]Cc2ccccc2)cc1", "proton_affinity_kcal_per_mol": 211.7}
{"substituent": "4-methoxyphenyl", "molecule": "COc1ccc(CSCc2ccc(N)cc2)cc1", "product": "COc1ccc(C[SH+]Cc2ccc(N)cc2)cc1", "proton_affinity_kcal_per_mol": 213.6}
{"substituent": "tert-butyl", "molecule": "CC(C)(C)CSCc1ccc(N)cc1", "product": "CC(C)(C)C[SH+]Cc1ccc(N)cc1", "proton_affinity_kcal_per_mol": 213.8}

{"substituent": "nitro", "molecule": "O=C(OCc1ccccc1)C(O)[N+](=O)[O-]", "product": "O=[N+]([O-])C(O)C(=[OH+])OCc1ccccc1", "proton_affinity_kcal_per_mol": 192.2}
{"substituent": "trifluoromethyl", "molecule": "O=C(OCc1ccccc1)C(O)C(F)(F)F", "product": "OC(C(=[OH+])OCc1ccccc1)C(F)(F)F", "proton_affinity_kcal_per_mol": 196.4}
{"substituent": "H", "molecule": "O=C(CO)OCc1ccccc1", "product": "OCC(=[OH+])OCc1ccccc1", "proton_affinity_kcal_per_mol": 196.7}
{"substituent": "chloro", "molecule": "O=C(OCc1ccccc1)C(O)Cl", "product": "OC(Cl)C(=[OH+])OCc1ccccc1", "proton_affinity_kcal_per_mol": 197.0}
{"substituent": "bromo", "molecule": "O=C(OCc1ccccc1)C(O)Br", "product": "OC(Br)C(=[OH+])OCc1ccccc1", "proton_affinity_kcal_per_mol": 197.6}
{"substituent": "methylsulfonyl", "molecule": "CS(=O)(=O)C(O)C(=O)OCc1ccccc1", "product": "CS(=O)(=O)C(O)C(=[OH+])OCc1ccccc1", "proton_affinity_kcal_per_mol": 200.9}
{"substituent": "hydroxy", "molecule": "O=C(OCc1ccccc1)C(O)O", "product": "OC(O)C(=[OH+])OCc1ccccc1", "proton_affinity_kcal_per_mol": 201.3}
{"substituent": "formyl", "molecule": "O=CC(O)C(=O)OCc1ccccc1", "product": "O=CC(O)C(=[OH+])OCc1ccccc1", "proton_affinity_kcal_per_mol": 202.4}
{"substituent": "carboxy", "molecule": "O=C(O)C(O)C(=O)OCc1ccccc1", "product": "O=C(O)C(O)C(=[OH+])OCc1ccccc1", "proton_affinity_kcal_per_mol": 202.8}
{"substituent": "mercapto", "molecule": "O=C(OCc1ccccc1)C(O)S", "product": "OC(S)C(=[OH+])OCc1ccccc1", "proton_affinity_kcal_per_mol": 203.0}
{"substituent": "ethynyl", "molecule": "C#CC(O)C(=O)OCc1ccccc1", "product": "C#CC(O)C(=[OH+])OCc1ccccc1", "proton_affinity_kcal_per_mol": 203.0}
{"substituent": "vinyl", "molecule": "C=CC(O)C(=O)OCc1ccccc1", "product": "C=CC(O)C(=[OH+])OCc1ccccc1", "proton_affinity_kcal_per_mol": 205.3}
{"substituent": "methyl", "molecule": "CC(O)C(=O)OCc1ccccc1", "product": "CC(O)C(=[OH+])OCc1ccccc1", "proton_affinity_kcal_per_mol": 206.0}
{"substituent": "methoxycarbonyl", "molecule": "COC(=O)C(O)C(=O)OCc1ccccc1", "product": "COC(=O)C(O)C(=[OH+])OCc1ccccc1", "proton_affinity_kcal_per_mol": 206.0}
{"substituent": "acetoxy", "molecule": "CC(=O)OC(O)C(=O)OCc1ccccc1", "product": "CC(=O)OC(O)C(=[OH+])OCc1ccccc1", "proton_affinity_kcal_per_mol": 206.4}
{"substituent": "amino", "molecule": "NC(O)C(=O)OCc1ccccc1", "product": "NC(O)C(=[OH+])OCc1ccccc1", "proton_affinity_kcal_per_mol": 206.4}
{"substituent": "ethyl", "molecule": "CCC(O)C(=O)OCc1ccccc1", "product": "CCC(O)C(=[OH+])OCc1ccccc1", "proton_affinity_kcal_per_mol": 206.8}
{"substituent": "isopropyl", "molecule": "CC(C)C(O)C(=O)OCc1ccccc1", "product": "CC(C)C(O)C(=[OH+])OCc1ccccc1", "proton_affinity_kcal_per_mol": 207.0}
{"substituent": "tert-butyl", "molecule": "CC(C)(C)C(O)C(=O)OCc1ccccc1", "product": "CC(C)(C)C(O)C(=[OH+])OCc1ccccc1", "proton_affinity_kcal_per_mol": 207.5}
{"substituent": "phenyl", "molecule": "O=C(OCc1ccccc1)C(O)c1ccccc1", "product": "OC(C(=[OH+])OCc1ccccc1)c1ccccc1", "proton_affinity_kcal_per_mol": 208.2}